Reaction enthalpies from bond strengths (computed, gas phase, 298.15 K, bond dissociation enthalpies in kcal/mol, machine-learned potential, ±0.8 kcal/mol)

NCC1CCC(NC(=O)COC(=O)c2cnc3ccccc3n2)O1 + chlorine (ClCl) -> NCC1CCC(NC(=O)COC(=O)c2cnc3ccc(Cl)cc3n2)O1 + hydrogen chloride (Cl); broken C-H in NCC1CCC(NC(=O)COC(=O)c2cnc3ccccc3n2)O1 113.2, Cl-Cl in chlorine (ClCl) 57.8; formed C-Cl in NCC1CCC(NC(=O)COC(=O)c2cnc3ccc(Cl)cc3n2)O1 92.7, H-Cl in hydrogen chloride (Cl) 103.0; ΔH 171.0 - 195.7 = -24.7 kcal/mol